## Binding of pairs of molecules (computed, isolated molecules, best geometry found, against the relaxed molecules far apart, ±0.004 eV)

pair	energy gained on contact (eV)	closest contact
C/N=C/N(C)C with CCO	0.388	N···H 1.88 Å